# Conformers (computed, isolated molecules, atoms numbered as in the SMILES, hydrogens last, from a machine-learned potential, ±0.1 kcal/mol)

## C=C[C@@H](OC(=O)COC(C)=O)C(F)(F)F

{"conformer": "1", "shape": "C1-C2-C3-O4 9°; C2-C3-O4-C5 -92°; C3-O4-C5-O6 -1°; O4-C5-C7-O8 -162°; C5-C7-O8-C9 67°", "delta_e_kcal_per_mol": 0.00}
{"conformer": "2", "shape": "C1-C2-C3-O4 116°; C2-C3-O4-C5 -91°; C3-O4-C5-O6 -1°; O4-C5-C7-O8 176°; C5-C7-O8-C9 -73°", "delta_e_kcal_per_mol": 0.63}
{"conformer": "3", "shape": "C1-C2-C3-O4 126°; C2-C3-O4-C5 -130°; C3-O4-C5-O6 1°; O4-C5-C7-O8 -174°; C5-C7-O8-C9 72°", "delta_e_kcal_per_mol": 0.67}
{"conformer": "4", "shape": "C1-C2-C3-O4 116°; C2-C3-O4-C5 -91°; C3-O4-C5-O6 3°; O4-C5-C7-O8 19°; C5-C7-O8-C9 66°", "delta_e_kcal_per_mol": 1.02}

## C=C[C@@H](OC(=O)COC(C)=O)[S@@](C)=O

{"conformer": "1", "shape": "C1-C2-C3-O4 3°; C2-C3-O4-C5 -154°; C3-O4-C5-O6 0°; O4-C5-C7-O8 164°; C5-C7-O8-C9 -68°", "delta_e_kcal_per_mol": 0.00}
{"conformer": "2", "shape": "C1-C2-C3-O4 -4°; C2-C3-O4-C5 -123°; C3-O4-C5-O6 3°; O4-C5-C7-O8 28°; C5-C7-O8-C9 -83°", "delta_e_kcal_per_mol": 0.19}
{"conformer": "3", "shape": "C1-C2-C3-O4 163°; C2-C3-O4-C5 -155°; C3-O4-C5-O6 4°; O4-C5-C7-O8 -2°; C5-C7-O8-C9 75°", "delta_e_kcal_per_mol": 0.42}
{"conformer": "4", "shape": "C1-C2-C3-O4 161°; C2-C3-O4-C5 -155°; C3-O4-C5-O6 0°; O4-C5-C7-O8 162°; C5-C7-O8-C9 -68°", "delta_e_kcal_per_mol": 0.60}
{"conformer": "5", "shape": "C1-C2-C3-O4 127°; C2-C3-O4-C5 -135°; C3-O4-C5-O6 -4°; O4-C5-C7-O8 -179°; C5-C7-O8-C9 74°", "delta_e_kcal_per_mol": 0.95}